# Electron affinities of radicals (computed, gas phase, 298.15 K, machine-learned potential, ±0.6 kcal/mol)

| radical | anion | electron affinity (kcal/mol) |
| --- | --- | --- |
| CN(C)c1c(C[O])cccc1C1CC1 | CN(C)c1c(C[O-])cccc1C1CC1 | 48.3 |